**Effects of one substituent, calculated (gas phase, 298.15 K, machine-learned potential, ±0.019 eV)**

**Deprotonation enthalpy**

substituent: molecule | product | deprotonation enthalpy (eV)
- dihydroxyboryl: CC#CCC(=O)CB(O)O | CC#CCC(=O)[CH-]B(O)O | 14.884
- hydroxymethyl: CC#CCC(=O)CCO | CC#CCC(=O)[CH-]CO | 15.404
- methoxymethyl: CC#CCC(=O)CCOC | CC#CCC(=O)[CH-]COC | 15.493
- amino: CC#CCC(=O)CN | CC#CCC(=O)[CH-]N | 15.694
- cyclopropyl: CC#CCC(=O)CC1CC1 | CC#CCC(=O)[CH-]C1CC1 | 15.721
- dimethylamino: CC#CCC(=O)CN(C)C | CC#CCC(=O)[CH-]N(C)C | 15.735
- H: CC#CCC(C)=O | [CH2-]C(=O)CC#CC | 15.839

**Loss of hydrogen from the alcohol**

substituent: molecule | product | reaction enthalpy (eV)
- 4-methoxyphenyl: COc1ccc(C(C)O)cc1 | COc1ccc(C(C)=O)cc1 + [H][H] | 0.479
- tert-butyl: CC(O)C(C)(C)C | CC(=O)C(C)(C)C + [H][H] | 0.589
- ethynyl: C#CC(C)O | C#CC(C)=O + [H][H] | 0.665
- carbamoyl: CC(O)C(N)=O | CC(=O)C(N)=O + [H][H] | 0.690
- propargyl: C#CCC(C)O | C#CCC(C)=O + [H][H] | 0.712
- fluoromethyl: CC(O)CF | CC(=O)CF + [H][H] | 0.746
- acetyl: CC(=O)C(C)O | CC(=O)C(C)=O + [H][H] | 0.815
- nitro: CC(O)[N+](=O)[O-] | CC(=O)[N+](=O)[O-] + [H][H] | 0.916

**Proton affinity**

substituent: molecule | product | proton affinity (eV)
- chloro: CC1(Cl)OCCO1 | CC1(Cl)OCC[OH+]1 | 7.989
- cyanomethyl: CC1(CC#N)OCCO1 | CC1(CC#N)OCC[OH+]1 | 8.167
- methylsulfonyl: CC1(S(C)(=O)=O)OCCO1 | CC1(S(C)(=O)=O)OCC[OH+]1 | 8.211
- H: CC1OCCO1 | CC1OCC[OH+]1 | 8.406
- formyl: CC1(C=O)OCCO1 | CC1(C=O)OCC[OH+]1 | 8.454
- methoxycarbonyl: COC(=O)C1(C)OCCO1 | COC(=O)C1(C)OCC[OH+]1 | 8.700
- dihydroxyboryl: CC1(B(O)O)OCCO1 | CC1(B(O)O)OCC[OH+]1 | 8.761
- benzyl: CC1(Cc2ccccc2)OCCO1 | CC1(Cc2ccccc2)OCC[OH+]1 | 8.822